Calculated tautomers (gas phase, 298.15 K, machine-learned potential, ±3 kJ/mol)

| tautomer A | tautomer B | ΔH (A to B) (kJ/mol) | ΔG (A to B) (kJ/mol) | B at equilibrium (%) |
| --- | --- | --- | --- | --- |
| CN(C)CC(=O)Nc1cccc(C(C)(C)C)c1 | CN(C)C=C(O)Nc1cccc(C(C)(C)C)c1 | 97.5 | 96.6 | <1 |
| CN(C)CC(=O)Nc1cccc(C(C)(C)C)c1 | CN(C)CC(O)=Nc1cccc(C(C)(C)C)c1 | 56.8 | 57.3 | <1 |
| CN(C)CC(=O)Nc1cccc(C(F)(F)F)c1 | CN(C)CC(O)=Nc1cccc(C(F)(F)F)c1 | 53.5 | 53.9 | <1 |
| CN(C)CC(=O)Nc1cccc(C(F)(F)F)c1 | CN(C)C=C(O)Nc1cccc(C(F)(F)F)c1 | 96.7 | 95.4 | <1 |